Calculated geometry (isolated molecules, Å, at the energy minimum)

CN(C)C(C)(C)[C@@H]1SCC[C@@]2(C)C[C@@H](C(C)(C)C)CCC[C@@H]12, C20H39NS

Rotational constants (GHz): 0.535, 0.158, 0.153

61
CN(C)C(C)(C)[C@@H]1SCC[C@@]2(C)C[C@@H](C(C)(C)C)CCC[C@@H]12
C -3.780 -0.131 -2.078
N -2.503 0.338 -2.603
C -2.783 1.174 -3.760
C -1.511 -0.741 -2.814
C -2.140 -2.024 -3.368
C -0.462 -0.299 -3.844
C -0.724 -1.053 -1.494
S -1.584 -2.062 -0.240
C -2.318 -0.860 0.906
C -1.832 0.559 0.669
C -0.317 0.692 0.476
C -0.024 2.197 0.507
C 0.392 -0.003 1.660
C 1.901 0.246 1.811
C 2.341 0.364 3.297
C 1.892 -0.841 4.125
C 1.751 1.637 3.909
C 3.864 0.482 3.383
C 2.724 -0.795 1.041
C 2.124 -1.214 -0.302
C 1.563 -0.050 -1.126
C 0.055 0.177 -0.940
H -4.413 -0.583 -2.855
H -3.630 -0.870 -1.298
H -4.323 0.716 -1.657
H -3.526 1.914 -3.464
H -1.898 1.710 -4.090
H -3.197 0.615 -4.612
H -2.683 -1.806 -4.289
H -2.821 -2.489 -2.660
H -1.360 -2.749 -3.605
H -0.906 -0.213 -4.834
H 0.003 0.652 -3.593
H 0.319 -1.057 -3.901
H 0.019 -1.789 -1.814
H -2.044 -1.200 1.904
H -3.403 -0.905 0.826
H -2.134 1.166 1.528
H -2.319 0.972 -0.216
H -0.139 2.592 1.518
H 0.983 2.437 0.166
H -0.725 2.720 -0.145
H -0.122 0.357 2.554
H 0.209 -1.079 1.619
H 2.132 1.223 1.377
H 0.806 -0.931 4.149
H 2.239 -0.733 5.154
H 2.300 -1.773 3.735
H 2.074 2.518 3.351
H 2.088 1.749 4.940
H 0.661 1.626 3.920
H 4.228 1.296 2.751
H 4.363 -0.436 3.075
H 4.164 0.695 4.410
H 2.855 -1.692 1.653
H 3.724 -0.393 0.867
H 1.335 -1.950 -0.134
H 2.899 -1.730 -0.872
H 2.111 0.866 -0.892
H 1.740 -0.238 -2.187
H -0.239 1.003 -1.593

CN(C)C(C)(C)[C@@H]1SCC[C@@]2(C)C[C@@H](C(C)(C)C)CCC[C@H]12, C20H39NS

Rotational constants (GHz): 0.431, 0.169, 0.144

61
CN(C)C(C)(C)[C@@H]1SCC[C@@]2(C)C[C@@H](C(C)(C)C)CCC[C@H]12
C -3.107 -1.258 1.510
N -2.336 -0.322 2.313
C -3.239 0.389 3.201
C -1.155 -0.929 2.976
C -1.532 -2.209 3.742
C -0.558 0.041 3.999
C -0.132 -1.300 1.862
S 1.426 -1.872 2.606
C 2.032 -2.760 1.139
C 1.466 -2.227 -0.182
C 1.292 -0.701 -0.232
C 2.635 -0.069 0.156
C 0.961 -0.325 -1.695
C 1.266 1.101 -2.192
C 0.727 1.312 -3.640
C -0.792 1.495 -3.664
C 1.089 0.125 -4.537
C 1.387 2.549 -4.258
C 0.850 2.256 -1.250
C -0.283 2.022 -0.253
C 0.036 1.181 0.986
C 0.081 -0.313 0.680
H -2.460 -1.829 0.848
H -3.801 -0.692 0.888
H -3.694 -1.966 2.110
H -4.057 0.786 2.602
H -2.740 1.228 3.677
H -3.680 -0.246 3.984
H -2.356 -2.005 4.426
H -0.687 -2.569 4.324
H -1.836 -3.008 3.067
H -0.375 1.031 3.591
H -1.216 0.136 4.862
H 0.390 -0.354 4.361
H -0.532 -2.209 1.411
H 3.115 -2.646 1.157
H 1.807 -3.821 1.244
H 0.509 -2.706 -0.402
H 2.151 -2.533 -0.977
H 2.630 1.011 0.056
H 3.413 -0.454 -0.509
H 2.911 -0.301 1.181
H -0.089 -0.570 -1.883
H 1.541 -0.997 -2.331
H 2.355 1.160 -2.291
H -1.308 0.629 -3.247
H -1.133 1.619 -4.693
H -1.102 2.377 -3.104
H 0.542 -0.777 -4.266
H 2.157 -0.093 -4.485
H 0.845 0.359 -5.574
H 1.160 3.463 -3.712
H 1.039 2.684 -5.283
H 2.472 2.432 -4.284
H 1.720 2.599 -0.687
H 0.566 3.111 -1.864
H -1.150 1.583 -0.757
H -0.606 3.007 0.094
H -0.775 1.351 1.686
H 0.962 1.523 1.455
H -0.805 -0.493 0.059

CN(C)C(C)(C)[C@@H]1SCC[C@@]2(C)C[C@H](C(C)(C)C)CCC[C@@H]12, C20H39NS

Rotational constants (GHz): 0.561, 0.145, 0.133

61
CN(C)C(C)(C)[C@@H]1SCC[C@@]2(C)C[C@H](C(C)(C)C)CCC[C@@H]12
C -1.684 4.239 1.762
N -1.098 3.325 2.729
C -0.698 4.072 3.909
C -0.065 2.414 2.184
C 0.494 1.579 3.336
C 1.093 3.185 1.534
C -0.762 1.497 1.131
S -2.294 0.892 1.945
C -2.734 -0.609 1.013
C -1.746 -1.006 -0.068
C -0.285 -0.982 0.395
C -0.149 -1.612 1.787
C 0.567 -1.883 -0.531
C 0.483 -1.662 -2.048
C 0.498 -2.994 -2.849
C 0.531 -2.697 -4.351
C -0.783 -3.783 -2.570
C 1.704 -3.864 -2.492
C 1.562 -0.683 -2.529
C 1.833 0.469 -1.565
C 0.577 1.069 -0.930
C 0.209 0.484 0.446
H -0.979 4.997 1.390
H -2.507 4.762 2.246
H -2.100 3.700 0.916
H -1.544 4.679 4.227
H -0.446 3.406 4.728
H 0.149 4.753 3.736
H 1.142 2.181 3.970
H -0.314 1.168 3.939
H 1.093 0.755 2.957
H 1.885 2.511 1.209
H 1.529 3.873 2.258
H 0.765 3.764 0.672
H -1.109 2.148 0.329
H -3.719 -0.450 0.577
H -2.822 -1.409 1.748
H -2.005 -2.012 -0.412
H -1.869 -0.343 -0.927
H -0.573 -2.618 1.792
H -0.641 -1.025 2.559
H 0.909 -1.698 2.048
H 1.612 -1.833 -0.208
H 0.244 -2.900 -0.301
H -0.488 -1.211 -2.274
H 1.468 -2.233 -4.655
H 0.420 -3.623 -4.916
H -0.287 -2.031 -4.634
H -0.796 -4.698 -3.163
H -0.874 -4.071 -1.523
H -1.664 -3.196 -2.837
H 2.645 -3.351 -2.690
H 1.692 -4.159 -1.443
H 1.693 -4.775 -3.093
H 1.258 -0.269 -3.492
H 2.499 -1.218 -2.706
H 2.371 1.247 -2.109
H 2.507 0.144 -0.769
H 0.736 2.138 -0.796
H -0.275 0.985 -1.612
H 1.139 0.464 1.022

CN(C)C(C)(C)[C@@H]1SCC[C@@]2(C)C[C@H](C(C)(C)C)CCC[C@H]12, C20H39NS

Rotational constants (GHz): 0.389, 0.188, 0.157

61
CN(C)C(C)(C)[C@@H]1SCC[C@@]2(C)C[C@H](C(C)(C)C)CCC[C@H]12
C 2.113 3.400 1.659
N 1.009 2.574 1.203
C 0.378 3.225 0.066
C 0.059 2.161 2.267
C -0.860 3.319 2.689
C 0.824 1.713 3.515
C -0.817 1.014 1.686
S -1.923 0.343 2.963
C -3.109 -0.416 1.808
C -2.510 -0.778 0.442
C -1.060 -1.284 0.494
C -1.002 -2.430 1.516
C -0.693 -1.904 -0.897
C 0.241 -1.106 -1.811
C 0.215 -1.613 -3.281
C -1.182 -1.424 -3.880
C 0.601 -3.087 -3.394
C 1.179 -0.769 -4.121
C 1.688 -1.036 -1.243
C 1.889 -1.478 0.210
C 1.261 -0.556 1.261
C -0.124 -0.081 0.836
H 2.720 2.875 2.391
H 1.795 4.361 2.093
H 2.746 3.622 0.801
H 0.020 4.240 0.290
H 1.108 3.300 -0.740
H -0.463 2.644 -0.303
H -1.567 3.583 1.902
H -0.263 4.201 2.925
H -1.433 3.052 3.573
H 0.136 1.232 4.209
H 1.251 2.573 4.028
H 1.621 1.012 3.287
H -1.512 1.513 1.007
H -3.959 0.252 1.680
H -3.465 -1.315 2.309
H -2.569 0.079 -0.235
H -3.141 -1.556 0.007
H -1.233 -2.103 2.526
H -1.725 -3.197 1.224
H -0.022 -2.901 1.535
H -0.248 -2.887 -0.728
H -1.628 -2.096 -1.424
H -0.149 -0.086 -1.880
H -1.165 -1.659 -4.945
H -1.924 -2.071 -3.416
H -1.515 -0.390 -3.771
H 1.587 -3.284 -2.972
H -0.119 -3.727 -2.884
H 0.626 -3.386 -4.444
H 2.215 -0.896 -3.814
H 1.107 -1.052 -5.172
H 0.930 0.291 -4.041
H 2.334 -1.671 -1.851
H 2.074 -0.020 -1.361
H 1.525 -2.500 0.321
H 2.963 -1.530 0.399
H 1.230 -1.059 2.230
H 1.896 0.322 1.359
H 0.042 0.447 -0.103